## Bond dissociation enthalpies, computed (isolated molecules, 298.15 K, ±0.6 kcal/mol)

### N#Cc1cccc(OC[N+](=O)[O-])c1

bond: radicals formed | bond dissociation enthalpy (kcal/mol)
C-C: [C]#N + O=[N+]([O-])COc1c[c]ccc1 | 132.7
C-O: N#Cc1c[c]ccc1 + [O]C[N+](=O)[O-] | 100.6
C-O: N#Cc1cccc([O])c1 + [CH2][N+](=O)[O-] | 67.0
C-H: N#Cc1[c]ccc(OC[N+](=O)[O-])c1 + hydrogen atom, [H] | 115.7
C-H: N#Cc1c[c]cc(OC[N+](=O)[O-])c1 + hydrogen atom, [H] | 113.8
C-H: N#Cc1cc[c]c(OC[N+](=O)[O-])c1 + hydrogen atom, [H] | 113.1
C-H: N#Cc1cccc(O[CH][N+](=O)[O-])c1 + hydrogen atom, [H] | 95.9
C-H: N#Cc1[c]c(OC[N+](=O)[O-])ccc1 + hydrogen atom, [H] | 114.6
C-N: [CH2]Oc1cccc(C#N)c1 + O=[N+][O-] | 56.8

### NC(=O)COc1cccc(Br)c1

C-N: amino radical, [NH2] + O=[C]COc1cccc(Br)c1 | 101.6
C-C: N[C]=O + [CH2]Oc1cccc(Br)c1 | 85.3
C-O: [CH2]C(N)=O + [O]c1cccc(Br)c1 | 64.3
C-O: NC(=O)C[O] + Brc1c[c]ccc1 | 100.7
C-Br: NC(=O)COc1c[c]ccc1 + bromine atom, [Br] | 81.8
N-H: [NH]C(=O)COc1cccc(Br)c1 + hydrogen atom, [H] | 115.5
C-H: NC(=O)[CH]Oc1cccc(Br)c1 + hydrogen atom, [H] | 91.1
C-H: NC(=O)COc1[c]ccc(Br)c1 + hydrogen atom, [H] | 113.6
C-H: NC(=O)COc1c[c]cc(Br)c1 + hydrogen atom, [H] | 112.9
C-H: NC(=O)COc1cc[c]c(Br)c1 + hydrogen atom, [H] | 115.1
C-H: NC(=O)COc1[c]c(Br)ccc1 + hydrogen atom, [H] | 114.3

### NC(=O)COc1cccc(C(N)=O)c1

C-N: amino radical, [NH2] + NC(=O)c1cccc(OC[C]=O)c1 | 101.6
C-C: N[C]=O + [CH2]Oc1cccc(C(N)=O)c1 | 85.5
C-O: [CH2]C(N)=O + NC(=O)c1cccc([O])c1 | 64.4
C-O: NC(=O)C[O] + NC(=O)c1c[c]ccc1 | 101.4
C-C: NC(=O)COc1c[c]ccc1 + N[C]=O | 100.8
C-N: NC(=O)COc1cccc([C]=O)c1 + amino radical, [NH2] | 98.6
N-H: [NH]C(=O)COc1cccc(C(N)=O)c1 + hydrogen atom, [H] | 115.8
C-H: NC(=O)[CH]Oc1cccc(C(N)=O)c1 + hydrogen atom, [H] | 91.4
C-H: NC(=O)COc1[c]ccc(C(N)=O)c1 + hydrogen atom, [H] | 113.5
C-H: NC(=O)COc1c[c]cc(C(N)=O)c1 + hydrogen atom, [H] | 112.9
C-H: NC(=O)COc1cc[c]c(C(N)=O)c1 + hydrogen atom, [H] | 112.1
N-H: [NH]C(=O)c1cccc(OCC(N)=O)c1 + hydrogen atom, [H] | 111.1
C-H: NC(=O)COc1[c]c(C(N)=O)ccc1 + hydrogen atom, [H] | 110.4